**Effects of one substituent, computed (gas phase, 298.15 K, ±0.5 kcal/mol)**

Bond dissociation enthalpy:

{"substituent": "acetyl", "molecule": "COc1cccc(S(=O)(=O)NCC(C)=O)c1", "product": "COc1c[c]cc(S(=O)(=O)NCC(C)=O)c1 + [H]", "bond_dissociation_enthalpy_kcal_per_mol": 112.9}
{"substituent": "aminomethyl", "molecule": "COc1cccc(S(=O)(=O)NCCN)c1", "product": "COc1c[c]cc(S(=O)(=O)NCCN)c1 + [H]", "bond_dissociation_enthalpy_kcal_per_mol": 112.9}
{"substituent": "carbamoyl", "molecule": "COc1cccc(S(=O)(=O)NCC(N)=O)c1", "product": "COc1c[c]cc(S(=O)(=O)NCC(N)=O)c1 + [H]", "bond_dissociation_enthalpy_kcal_per_mol": 112.9}
{"substituent": "cyclopropyl", "molecule": "COc1cccc(S(=O)(=O)NCC2CC2)c1", "product": "COc1c[c]cc(S(=O)(=O)NCC2CC2)c1 + [H]", "bond_dissociation_enthalpy_kcal_per_mol": 113.0}
{"substituent": "methyl", "molecule": "CCNS(=O)(=O)c1cccc(OC)c1", "product": "CCNS(=O)(=O)c1c[c]cc(OC)c1 + [H]", "bond_dissociation_enthalpy_kcal_per_mol": 113.0}
{"substituent": "vinyl", "molecule": "C=CCNS(=O)(=O)c1cccc(OC)c1", "product": "C=CCNS(=O)(=O)c1c[c]cc(OC)c1 + [H]", "bond_dissociation_enthalpy_kcal_per_mol": 113.1}
{"substituent": "methoxy", "molecule": "COCNS(=O)(=O)c1cccc(OC)c1", "product": "COCNS(=O)(=O)c1c[c]cc(OC)c1 + [H]", "bond_dissociation_enthalpy_kcal_per_mol": 113.1}
{"substituent": "ethynyl", "molecule": "C#CCNS(=O)(=O)c1cccc(OC)c1", "product": "C#CCNS(=O)(=O)c1c[c]cc(OC)c1 + [H]", "bond_dissociation_enthalpy_kcal_per_mol": 113.1}
{"substituent": "carboxy", "molecule": "COc1cccc(S(=O)(=O)NCC(=O)O)c1", "product": "COc1c[c]cc(S(=O)(=O)NCC(=O)O)c1 + [H]", "bond_dissociation_enthalpy_kcal_per_mol": 113.2}
{"substituent": "mercapto", "molecule": "COc1cccc(S(=O)(=O)NCS)c1", "product": "COc1c[c]cc(S(=O)(=O)NCS)c1 + [H]", "bond_dissociation_enthalpy_kcal_per_mol": 113.2}
{"substituent": "bromo", "molecule": "COc1cccc(S(=O)(=O)NCBr)c1", "product": "COc1c[c]cc(S(=O)(=O)NCBr)c1 + [H]", "bond_dissociation_enthalpy_kcal_per_mol": 113.2}
{"substituent": "hydroxy", "molecule": "COc1cccc(S(=O)(=O)NCO)c1", "product": "COc1c[c]cc(S(=O)(=O)NCO)c1 + [H]", "bond_dissociation_enthalpy_kcal_per_mol": 113.3}

Deprotonation enthalpy:

{"substituent": "nitro", "molecule": "COC[N+](=O)[O-]", "product": "CO[CH-][N+](=O)[O-]", "deprotonation_enthalpy_kcal_per_mol": 355.0}
{"substituent": "formyl", "molecule": "COCC=O", "product": "CO[CH-]C=O", "deprotonation_enthalpy_kcal_per_mol": 362.5}
{"substituent": "acetyl", "molecule": "COCC(C)=O", "product": "CO[CH-]C(C)=O", "deprotonation_enthalpy_kcal_per_mol": 365.9}
{"substituent": "methylsulfonyl", "molecule": "COCS(C)(=O)=O", "product": "CO[CH-]S(C)(=O)=O", "deprotonation_enthalpy_kcal_per_mol": 368.8}
{"substituent": "carboxy", "molecule": "COCC(=O)O", "product": "CO[CH-]C(=O)O", "deprotonation_enthalpy_kcal_per_mol": 368.8}
{"substituent": "methoxycarbonyl", "molecule": "COCC(=O)OC", "product": "CO[CH-]C(=O)OC", "deprotonation_enthalpy_kcal_per_mol": 371.7}
{"substituent": "cyano", "molecule": "COCC#N", "product": "CO[CH-]C#N", "deprotonation_enthalpy_kcal_per_mol": 374.4}
{"substituent": "carbamoyl", "molecule": "COCC(N)=O", "product": "CO[CH-]C(N)=O", "deprotonation_enthalpy_kcal_per_mol": 376.9}
{"substituent": "methylsulfinyl", "molecule": "COCS(C)=O", "product": "CO[CH-]S(C)=O", "deprotonation_enthalpy_kcal_per_mol": 377.1}

Proton affinity:

{"substituent": "chloromethyl", "molecule": "O=C(CCCl)NCC1CO1", "product": "[OH+]=C(CCCl)NCC1CO1", "proton_affinity_kcal_per_mol": 219.3}
{"substituent": "H", "molecule": "CC(=O)NCC1CO1", "product": "CC(=[OH+])NCC1CO1", "proton_affinity_kcal_per_mol": 219.3}
{"substituent": "methylthio", "molecule": "CSCC(=O)NCC1CO1", "product": "CSCC(=[OH+])NCC1CO1", "proton_affinity_kcal_per_mol": 220.1}
{"substituent": "4-methylphenyl", "molecule": "Cc1ccc(CC(=O)NCC2CO2)cc1", "product": "Cc1ccc(CC(=[OH+])NCC2CO2)cc1", "proton_affinity_kcal_per_mol": 224.8}
{"substituent": "4-methoxyphenyl", "molecule": "COc1ccc(CC(=O)NCC2CO2)cc1", "product": "COc1ccc(CC(=[OH+])NCC2CO2)cc1", "proton_affinity_kcal_per_mol": 225.3}
{"substituent": "trimethylsilyl", "molecule": "C[Si](C)(C)CC(=O)NCC1CO1", "product": "C[Si](C)(C)CC(=[OH+])NCC1CO1", "proton_affinity_kcal_per_mol": 225.7}
{"substituent": "methoxymethyl", "molecule": "COCCC(=O)NCC1CO1", "product": "COCCC(=[OH+])NCC1CO1", "proton_affinity_kcal_per_mol": 226.5}